Geometry (computed, gas phase, Å, at the energy minimum)

19
C5H10N2O2
H 2.669 1.197 -2.884
H 0.636 0.282 0.310
H -1.200 -2.246 3.482
O -1.729 -0.221 -1.670
H 3.450 0.987 -1.297
C -1.358 0.258 1.066
H 2.002 2.021 -1.455
H -1.012 -0.421 3.694
C -1.181 -1.263 3.036
H -2.307 0.443 0.568
N -0.331 0.360 0.044
N 0.470 0.091 -2.124
H -1.536 -1.935 1.078
H -1.197 1.041 1.806
C -1.368 -1.086 1.729
H 0.380 -0.625 -2.832
O 1.731 -0.035 -1.502
C -0.621 0.032 -1.238
C 2.502 1.121 -1.811

Structure: C=CCNC(=O)NOC

19
C5H8BNO4
B -1.279 -0.964 1.055
C -0.382 0.183 0.420
C 0.869 -0.224 -0.371
H 2.293 1.006 0.689
H 3.023 -0.267 -0.293
C 0.803 0.611 -1.640
O -2.603 -0.790 1.268
H 0.792 -1.266 -0.689
H 2.227 -0.675 1.235
H -0.097 0.834 1.255
O 1.628 0.700 -2.511
H -1.279 -2.750 1.795
C 2.187 -0.028 0.360
O -0.665 -2.126 1.402
C -1.177 1.061 -0.515
O -2.291 1.505 -0.328
H -2.901 0.062 0.917
N -0.421 1.274 -1.643
H -0.728 1.853 -2.408

Structure: C[C@@H]1C(=O)NC(=O)[C@H]1B(O)O